Computed bonds broken and formed (isolated molecules, 298.15 K, bond dissociation enthalpies in kJ/mol, from a machine-learned potential, ±2 kJ/mol)

CCNC(=O)COP(=O)(OC)OC + hydrogen, [H][H] → ethane, CC + COP(=O)(OC)OCC(N)=O; broken C-N in CCNC(=O)COP(=O)(OC)OC 412.9, H-H in hydrogen, [H][H] 435.4; formed C-H in ethane, CC 422.8, N-H in COP(=O)(OC)OCC(N)=O 480.5; ΔH 848.3 - 903.3 = -55.0 kJ/mol